**Geometry (computed, gas phase, Å, at the energy minimum)**

27
C11H14N2
C 0.71 -0.31 -1.30
H 2.77 -0.49 -4.01
H -0.00 1.63 4.72
H -0.04 -2.03 -5.65
C -0.15 0.68 2.31
H 1.50 -1.44 -5.83
H 0.77 1.22 2.54
H -2.02 0.06 3.02
C -0.37 -1.02 -1.84
C -0.25 0.12 0.98
H -1.27 -1.18 -1.25
C -1.10 0.58 3.25
H -1.17 -0.42 0.75
H -2.06 2.40 5.83
H 1.62 0.77 0.33
N 0.86 -1.89 -5.21
C -0.98 1.15 4.62
H -1.18 -2.06 -3.52
C 0.80 -1.33 -3.94
C 1.88 -0.63 -3.41
C -0.33 -1.52 -3.13
C 1.83 -0.14 -2.11
N -2.11 2.04 4.89
H 2.68 0.40 -1.72
H -1.02 0.35 5.36
H -2.07 2.84 4.26
C 0.72 0.23 0.06

Structure: NC/C=C/C=C/c1ccc(N)cc1

27
C11H14N2
H 0.45 0.98 0.96
C 0.80 1.04 -0.06
H 2.11 1.43 -3.66
H -0.72 -0.91 0.74
N -0.63 -2.75 2.60
H 4.31 1.00 -2.77
C -2.00 -2.29 2.76
H -3.51 -0.89 1.97
H -3.35 0.57 0.04
H -2.66 -3.16 2.65
C 0.39 1.31 -2.40
C -1.75 -0.61 0.89
H -2.14 1.80 -1.54
H -2.13 -1.95 3.79
C -0.12 1.15 -1.10
C -1.57 1.15 -0.89
C -2.48 -1.20 1.83
H 2.86 1.00 0.53
C -2.27 0.42 0.00
H 0.01 -1.98 2.72
H -0.49 -3.11 1.67
H -0.30 1.41 -3.22
C 1.75 1.31 -2.65
C 2.66 1.18 -1.60
C 2.17 1.06 -0.30
H 4.60 0.79 -1.15
N 4.04 1.26 -1.84

Structure: NC/C=C/C=C\c1ccc(N)cc1